# Tautomeric equilibria (computed, isolated molecules, 298.15 K, ±0.4 to 0.9 kcal/mol)

tautomer A	tautomer B	ΔH (A to B) (kcal/mol)	ΔG (A to B) (kcal/mol)	B at equilibrium (%)
CC(O)=NCc1ncncn1	CC(=O)NCc1ncncn1	-12.7	-14.2	>99
C=C(O)NCc1ncncn1	CC(=O)NCc1ncncn1	-24.6	-25.4	>99
[O-][N+](O)=C1CSCC1=C(O)c1nnns1	O=C(c1nnns1)C1CSCC1[N+](=O)[O-]	-8.3	-8.6	>99
O=C(C1=C([NH+]([O-])O)CSC1)c1nnns1	O=C(c1nnns1)C1CSCC1[N+](=O)[O-]	-32.6	-31.6	>99
O=C(c1nnns1)C1CSCC1=[N+]([O-])O	O=C(c1nnns1)C1CSCC1[N+](=O)[O-]	-9.5	-9.2	>99
O=[N+]([O-])C1CSCC1=C(O)c1nnns1	O=C(c1nnns1)C1CSCC1[N+](=O)[O-]	-3.9	-4.4	>99
CC(C)(C)C=Cc1cccc(C=C(O)O)c1	CC(C)(C)C=Cc1cccc(CC(=O)O)c1	-21.0	-21.0	>99
N#CC(N)(CC=C(O)O)c1ccncc1	N#CC(N)(CCC(=O)O)c1ccncc1	-22.0	-22.2	>99
C=C(O)C1(CN)NCC(OC(F)(F)F)c2cnccc21	CC(=O)C1(CN)NCC(OC(F)(F)F)c2cnccc21	-11.7	-12.7	>99
NC1CCCC(=CO)O1	NC1CCCC(C=O)O1	-4.7	-5.2	>99
N#CCNC(O)=CS	N#CCNC(=O)CS	-19.5	-20.0	>99
N#CCNC(O)C=S	N#CCNC(=O)CS	-28.2	-28.7	>99
N#CCN=C(O)CS	N#CCNC(=O)CS	-12.5	-12.9	>99
C#CCSC=[N+]([O-])O	C#CCSC[N+](=O)[O-]	-11.5	-11.4	>99